# Tautomeric equilibria, calculated (isolated molecules, 298.15 K, ±0.4 kcal/mol)

| tautomer A | tautomer B | ΔH (A to B) (kcal/mol) | ΔG (A to B) (kcal/mol) | B at equilibrium (%) |
| --- | --- | --- | --- | --- |
| C#CC=C(O)N(C)CC | C#CCC(=O)N(C)CC | -13.5 | -14.0 | >99 |